**Reaction energies (computed, gas phase, 298.15 K, machine-learned potential, ±0.03 eV)**

| reaction | heat of reaction (eV) | ΔG (eV) |
| --- | --- | --- |
| COC(=O)c1cocc1F + ClCl -> COC(=O)c1coc(Cl)c1F + Cl | -1.077 | -1.061 |
| NC(Cc1ccco1)c1ccncc1 + O[N+](=O)[O-] -> NC(Cc1cc([N+](=O)[O-])co1)c1ccncc1 + O | -1.173 | -1.098 |
| NC(=O)C1NC1Br + N -> NC(=O)C1NC1N + Br | -0.044 | -0.001 |